# Calculated electron affinities of radicals (isolated molecules, 298.15 K, ±0.5 kcal/mol)

| radical | anion | electron affinity (kcal/mol) |
| --- | --- | --- |
| CO[C](N)C(=O)OCC(C)=O | CO[C-](N)C(=O)OCC(C)=O | 29.3 |
| COC([NH])C(=O)OCC(C)=O | COC([NH-])C(=O)OCC(C)=O | 46.8 |
| COC(N)C(=O)O[CH]C(C)=O | COC(N)C(=O)O[CH-]C(C)=O | 49.9 |
| [CH2]C(=O)COC(=O)C(N)OC | [CH2-]C(=O)COC(=O)C(N)OC | 54.9 |
| CO[C](N)C(=O)OCC(F)(F)F | CO[C-](N)C(=O)OCC(F)(F)F | 31.0 |
| COC([NH])C(=O)OCC(F)(F)F | COC([NH-])C(=O)OCC(F)(F)F | 45.9 |
| CO[C](N)C(=O)OCC(N)=O | CO[C-](N)C(=O)OCC(N)=O | 34.3 |
| COC([NH])C(=O)OCC(N)=O | COC([NH-])C(=O)OCC(N)=O | 58.1 |
| COC(N)C(=O)O[CH]C(N)=O | COC(N)C(=O)O[CH-]C(N)=O | 42.3 |
| COC(N)C(=O)OCC([NH])=O | COC(N)C(=O)OCC([NH-])=O | 81.7 |
| CO[C](N)C(=O)OCC1CC1 | CO[C-](N)C(=O)OCC1CC1 | 22.9 |
| COC([NH])C(=O)OCC1CC1 | COC([NH-])C(=O)OCC1CC1 | 38.9 |
| CO[C](N)C(=O)OCCN | CO[C-](N)C(=O)OCCN | 26.3 |
| COC([NH])C(=O)OCCN | COC([NH-])C(=O)OCCN | 45.5 |
| COC(N)C(=O)OCC[NH] | COC(N)C(=O)OCC[NH-] | 26.3 |
| CO[C](N)C(=O)OCCc1ccccc1 | CO[C-](N)C(=O)OCCc1ccccc1 | 27.4 |
| COC([NH])C(=O)OCCc1ccccc1 | COC([NH-])C(=O)OCCc1ccccc1 | 44.2 |
| CO[C](N)C(=O)OCF | CO[C-](N)C(=O)OCF | 29.7 |
| COC([NH])C(=O)OCF | COC([NH-])C(=O)OCF | 44.4 |
| CO[C](N)C(=O)OCN | CO[C-](N)C(=O)OCN | 23.0 |
| COC([NH])C(=O)OCN | COC([NH-])C(=O)OCN | 42.2 |
| CO[C](N)C(=O)OCNC(C)=O | CO[C-](N)C(=O)OCNC(C)=O | 31.7 |
| COC(N)C(=O)OC[N]C(C)=O | COC(N)C(=O)OC[N-]C(C)=O | 74.1 |
| [CH2]C(=O)NCOC(=O)C(N)OC | [CH2-]C(=O)NCOC(=O)C(N)OC | 47.6 |
| CO[C](N)C(=O)OCO | CO[C-](N)C(=O)OCO | 29.1 |
| COC([NH])C(=O)OCO | COC([NH-])C(=O)OCO | 43.6 |
| CO[C](N)C(=O)OCS | CO[C-](N)C(=O)OCS | 29.9 |
| COC([NH])C(=O)OCS | COC([NH-])C(=O)OCS | 43.2 |
| COC(N)C(=O)OC[S] | COC(N)C(=O)OC[S-] | 60.5 |
| CO[C](N)C(=O)OCS(C)(=O)=O | CO[C-](N)C(=O)OCS(C)(=O)=O | 36.6 |
| COC([NH])C(=O)OCS(C)(=O)=O | COC([NH-])C(=O)OCS(C)(=O)=O | 55.3 |
| COC(N)C(=O)O[CH]S(C)(=O)=O | COC(N)C(=O)O[CH-]S(C)(=O)=O | 54.2 |
| [CH2]S(=O)(=O)COC(=O)C(N)OC | [CH2-]S(=O)(=O)COC(=O)C(N)OC | 59.3 |